## Bond dissociation enthalpies (calculated, gas phase, 298.15 K, some bonds left out, from a machine-learned potential, ±0.5 kcal/mol)

### CC(F)CCC(F)(F)F

bond	radicals formed	bond dissociation enthalpy (kcal/mol)
C-C	[CH3] + F[CH]CCC(F)(F)F	92.9
C-F	C[CH]CCC(F)(F)F + [F]	115.3
C-C	C[CH]F + [CH2]CC(F)(F)F	92.1
C-C	[CH2]C(C)F + [CH2]C(F)(F)F	94.4
C-C	[CH2]CC(C)F + F[C](F)F	101.7
C-F	CC(F)CC[C](F)F + [F]	127.9
C-H	[CH2]C(F)CCC(F)(F)F + [H]	103.4
C-H	C[C](F)CCC(F)(F)F + [H]	98.5
C-H	CC(F)[CH]CC(F)(F)F + [H]	101.2
C-H	CC(F)C[CH]C(F)(F)F + [H]	102.5

### CC(=O)OC1CN1CF

bond	radicals formed	bond dissociation enthalpy (kcal/mol)
C-C	[CH3] + O=[C]OC1CN1CF	95.4
C-O	CC([O])=O + FCN1[CH]C1	96.8
C-N	CC(=O)OC1C[N]1 + [CH2]F	89.5
C-F	[CH2]N1CC1OC(C)=O + [F]	113.2
C-H	[CH2]C(=O)OC1CN1CF + [H]	98.6
C-H	CC(=O)O[C]1CN1CF + [H]	107.6
C-H	CC(=O)OC1[CH]N1CF + [H]	105.6
C-H	CC(=O)OC1CN1[CH]F + [H]	100.5

### OCc1ccnc(F)n1

bond	radicals formed	bond dissociation enthalpy (kcal/mol)
C-O	[OH] + [CH2]c1ccnc(F)n1	84.5
C-C	[CH2]O + Fc1n[c]ccn1	98.4
C-F	OCc1ccn[c]n1 + [F]	129.5
O-H	[O]Cc1ccnc(F)n1 + [H]	106.2
C-H	O[CH]c1ccnc(F)n1 + [H]	78.4
C-H	OCc1[c]cnc(F)n1 + [H]	116.2
C-H	OCc1c[c]nc(F)n1 + [H]	108.8